Geometry (calculated, gas phase, Å, at the energy minimum)

42
C18H24
C -0.6266 0.6870 0.6929
H 1.4119 -1.6066 -0.5674
H -3.0503 -0.9594 -1.8741
H -1.0236 -1.9142 -0.2227
C 1.3462 1.1711 -2.5151
H -1.2583 2.0968 -2.4010
H 0.6371 -3.9866 -0.3785
C 2.9282 2.9648 -1.1105
H -1.0644 2.9145 -0.8575
C -1.0853 -0.5419 3.9717
H -0.1947 -3.1238 2.4456
H 1.6694 -4.0538 1.0608
C 3.5218 2.0606 -1.9826
C 0.8702 -3.5036 0.5695
C -3.4880 -0.1673 -1.2792
C -2.7235 0.7308 -0.6598
H -1.2675 -3.8706 1.2445
C 1.0483 -1.9795 0.3891
H -0.9766 1.5496 1.2694
H 3.1777 0.4586 -3.3712
C -0.9572 -0.5963 1.4673
H 0.7022 -0.3717 2.9101
H 1.6662 -1.5634 1.1854
H 0.7325 0.4726 -3.0710
H -4.5658 -0.1355 -1.2111
H 0.4608 0.7813 0.6202
C 2.7249 1.1623 -2.6866
H 4.5941 2.0570 -2.1168
C -0.7529 2.0401 -1.4347
H -2.0440 -0.6812 1.5673
C -1.2269 0.7648 -0.7129
C -0.4583 -1.8233 0.7072
C 0.7378 2.0720 -1.6383
H -0.6142 -0.4527 4.9403
H 3.5381 3.6686 -0.5615
H -0.8833 -0.0906 -1.3005
H -2.1608 -0.6658 3.9503
H 1.0896 3.6710 -0.2571
C 1.5466 2.9667 -0.9405
C -0.3746 -0.5010 2.8454
C -0.4116 -3.2127 1.3815
H -3.1951 1.5113 -0.0677

Structure: C=C[C@@H](Cc1ccccc1)C[C@H](C=C)C1CCC1

26
C10H15Cl
C -0.0263 0.0224 0.4485
C -0.1203 1.6798 2.3740
H -0.6560 0.3494 -3.3934
C 0.3972 0.5391 -3.2341
H 2.1687 -0.0214 -2.2481
C 1.1118 -0.2120 -2.3985
H -1.9180 -1.0467 0.8091
H 0.4051 2.4575 1.8161
H 1.7960 -1.0850 0.0974
C 0.9076 -0.5494 2.7087
Cl 1.3397 -2.8682 -2.1319
C -2.3248 0.6343 -0.3741
H -1.9431 1.5099 -0.8836
H 1.2250 -1.5269 2.3771
H 0.0919 1.8111 3.4325
H -3.3867 0.4439 -0.4355
H 0.8470 1.3558 -3.7794
H 0.3872 -2.0995 0.3772
H 1.1034 -0.2932 3.7408
C -1.5125 -0.1743 0.3046
C 0.3025 0.3212 1.8979
C 0.5334 -1.3376 -1.6112
H 0.2476 0.9062 -0.1374
H -1.1871 1.8342 2.2087
H -0.5184 -1.4655 -1.8555
C 0.7291 -1.1852 -0.1100

Structure: C=C[C@@H](Cl)C[C@@H](C=C)C(=C)C

26
C10H15Cl
C 0.3574 -2.7477 -0.3036
H -1.9991 -3.4564 -1.1450
C 1.0109 1.6123 -0.1074
H 1.3215 -2.4206 0.0570
C -1.9700 -2.3723 -1.0639
H 3.8097 3.0796 1.3243
H -2.1706 -1.9447 -2.0481
H 0.2280 -3.8093 -0.4636
H 3.1439 1.7387 -0.6120
C 2.4138 2.0594 0.1222
H -0.9774 0.0851 -1.2122
C -0.6417 -1.8981 -0.5522
H -2.9656 1.0731 1.7133
H 0.3516 2.0174 0.6572
C -2.4089 0.8237 0.8213
Cl 0.4310 2.3398 -1.6598
H -1.0706 -0.4535 1.8065
H 1.5066 -0.2706 -0.9979
C -0.5434 -0.4021 -0.3342
C -1.3712 -0.0103 0.8610
C 2.7801 2.7923 1.1714
C 0.8913 0.0984 -0.1752
H -2.7767 -2.0477 -0.4056
H -2.7238 1.2786 -0.1092
H 1.3188 -0.2902 0.7538
H 2.0543 3.1251 1.9017

Structure: C=C[C@@H](Cl)C[C@H](C=C)C(=C)C

31
C11H19Cl
H 0.4661 -0.4162 -0.8139
H 1.0481 -3.0144 1.7062
H 3.7820 -0.7536 0.0297
H -3.0702 -1.3526 -1.1782
H 0.0340 1.4575 1.5571
C -2.4723 0.4225 0.8216
H -2.4121 -0.2577 1.6713
H -3.5123 0.4472 0.4936
C 3.5748 -0.0203 -0.7386
H 0.2403 2.0133 -0.0958
C 2.7271 0.9825 -0.5186
H -1.4124 -1.7797 -1.6143
C 1.9913 1.1629 0.7648
H 2.5267 1.7180 -1.2902
H 2.2817 0.3929 1.4748
H -2.0185 -2.1446 -0.0006
C -1.5801 -0.0360 -0.3311
H 1.3570 -2.4818 -0.0378
H -1.5188 1.9689 -1.2090
C -2.0469 -1.4120 -0.8054
H -2.7508 0.9105 -1.8779
C -0.0860 -0.1310 0.0880
H -2.2108 1.4240 1.1630
C 0.1593 -1.1936 1.1206
Cl 2.5167 2.7247 1.5084
C 0.8938 -2.2875 0.9214
H -0.2800 -1.0289 2.1004
C -1.7286 0.9402 -1.4988
H 4.0814 -0.1309 -1.6861
C 0.4793 1.2039 0.5940
H -1.0596 0.6717 -2.3185

Structure: C=C[C@@H](Cl)C[C@@H](C=C)C(C)(C)C